## Computed isomers (isolated molecules, 298.15 K, machine-learned potential, ±0.013 eV)

### C12H11N5O2

isomer: enthalpy above the lowest of these (eV)
C#Cc1[nH]nc2c(C(=O)O[C@H]3C[C@@H]3CN)nncc12: 0.008
C#Cc1[nH]nc2c(C(=O)O[C@H]3C[C@H]3CN)nncc12: 0.000

### C9H16O

CC(=O)C[C@H]1CC[C@@H](C)C1: 0.000
CC(=O)C[C@H]1CC[C@H](C)C1: 0.011

### C15H20N2OS

C[C@H]1Cc2ccc3c(c2C1)[C@@H](SC/C=N/O)NCC3: 0.019
C[C@H]1Cc2ccc3c(c2C1)[C@H](SC/C=N\O)NCC3: 0.000
C[C@H]1Cc2ccc3c(c2C1)[C@H](SC/C=N/O)NCC3: 0.137
C[C@H]1Cc2ccc3c(c2C1)[C@@H](SC/C=N\O)NCC3: 0.003